## Geometry (calculated, gas phase, Å, at the energy minimum)

22
C7H12O3
C 0.79 -0.69 -1.59
H -0.45 -0.26 3.96
O -2.22 2.12 3.61
O -1.03 0.40 4.37
H 2.48 0.68 -1.56
H 2.16 -0.05 -3.15
H -0.92 -1.92 -2.13
H -0.48 1.75 1.60
H 1.01 -1.52 1.01
H 1.11 1.23 -2.53
H -1.88 0.68 1.38
C -1.00 0.88 2.00
C 0.16 -0.13 -0.35
C 1.69 0.36 -2.25
C -1.48 1.20 3.40
H -0.92 -0.32 -2.87
C 0.37 -0.66 0.86
C -0.29 -1.15 -2.57
H -0.49 0.73 -0.47
H 0.17 -1.57 -3.47
O -0.15 -0.24 2.05
H 1.40 -1.55 -1.31

Structure: CC(C)/C=C/OCC(=O)O

53
C15H29FN6OSi
N -1.64 1.71 0.71
H 3.34 -2.49 -3.38
C -2.19 0.96 -0.47
H -3.05 1.49 -0.86
H 2.80 2.26 2.14
H 0.12 0.29 -3.69
H -3.45 0.20 1.75
N -1.34 0.91 3.10
H 3.25 4.86 1.51
C 1.75 2.54 2.02
H 2.59 -3.69 -2.33
C 1.71 -0.84 -1.17
H -3.51 -0.81 -0.42
C -1.70 -1.81 -1.90
C 2.40 -2.99 -3.14
H -0.53 -0.87 3.88
H -0.47 0.14 1.41
H 0.44 -0.93 -4.92
C -1.51 -0.47 3.65
H 0.34 2.23 0.52
C -1.41 0.64 1.67
N 1.34 2.11 0.68
N 2.29 4.74 1.21
F 3.47 -2.12 -0.18
C 0.83 -0.47 -4.01
H -2.08 -0.41 4.58
H 2.09 -3.56 -4.01
C -2.54 -0.34 1.49
H -2.37 2.31 1.07
H -3.10 -1.86 2.96
C 2.74 0.02 0.69
C -0.52 -2.65 -2.38
H -2.64 -2.36 -2.03
H -2.16 1.45 3.35
H -1.43 0.93 -1.25
Si 1.10 -1.75 -2.67
H 3.39 0.12 1.53
H 0.65 4.23 2.19
N -1.58 -1.51 -0.47
H -1.78 -0.90 -2.51
N 1.63 3.96 2.21
C -2.53 -0.51 -0.03
C -2.22 -1.36 2.56
H 2.30 4.22 0.34
H -0.63 -1.20 -0.29
C 2.68 -1.05 -0.24
H 1.77 0.03 -4.25
H -0.78 -3.11 -3.34
H -1.54 -2.12 2.18
O 1.14 0.40 -0.84
H 1.15 2.04 2.79
C 1.77 0.89 0.26
H -0.37 -3.48 -1.68

Structure: C[Si](C)(CCN[C@@H]1CN[C@H]2NCC[C@@H]21)c1oc(NCNN)cc1F

53
C15H29FN6OSi
H -2.24 -0.34 3.90
H -2.38 -2.96 -1.20
H 0.87 1.31 -0.49
H 1.50 -1.91 1.03
N 1.48 1.79 4.46
H -5.09 -1.46 -0.67
C 1.83 -0.21 -1.77
N 1.16 3.14 4.14
H -1.13 1.00 -2.06
C -2.95 -0.57 1.78
C -2.16 -2.14 -1.90
H 3.10 -1.84 0.31
N 0.03 -1.65 -0.98
Si -2.86 -0.53 -1.20
H 3.12 0.32 0.82
H 3.95 -0.61 -1.69
N 2.17 0.06 0.59
H 3.34 -0.46 -3.34
H -2.67 1.84 -1.88
H 0.84 -0.16 4.29
H 2.36 1.59 4.00
C -4.72 -0.64 -1.28
H -2.70 -2.38 -2.82
O -1.19 0.37 0.87
H 1.92 -2.38 -1.65
F -4.12 -1.19 1.96
H -5.06 -0.79 -2.31
H -0.29 -3.06 -2.55
H -0.44 1.03 4.61
H -0.20 -2.27 -0.22
C 3.25 -0.08 -2.33
N 0.14 0.97 2.63
H 2.55 2.73 -0.93
H 0.92 0.72 2.00
C 3.49 1.42 -2.23
H 0.62 3.51 4.91
H -5.18 0.28 -0.91
C -2.20 0.90 -2.20
H -2.40 0.77 -3.26
C 2.11 -1.39 0.29
C -1.03 0.38 2.21
H 1.10 0.06 -2.54
H 3.01 1.93 -3.08
C 1.48 -1.53 -1.11
C -2.09 -0.18 2.85
C -0.66 -2.09 -2.18
H 4.55 1.68 -2.25
H 0.57 3.16 3.31
H -0.47 -1.36 -2.97
C -2.41 -0.25 0.58
N 2.88 1.78 -0.95
C 0.47 0.84 4.04
C 1.83 0.82 -0.63

Structure: C[Si](C)(CCN[C@@H]1CN[C@H]2NCC[C@H]21)c1oc(NCNN)cc1F